Electron affinities of radicals, computed (gas phase, 298.15 K, machine-learned potential, ±0.4 kcal/mol)

| radical | anion | electron affinity (kcal/mol) |
| --- | --- | --- |
| [S]C1C=CCOO1 | [S-]C1C=CCOO1 | 58.6 |